## Conformers (computed, gas phase, atoms numbered as in the SMILES, hydrogens last, machine-learned potential, ±0.004 eV)

### O=N[C@H](C[SiH3])c1ccc(C(F)(F)F)cc1

conformer	shape	relative energy (eV)
1	O1-N2-C3-C4 -108°; N2-C3-C4-Si5 -178°; N2-C3-C6-C7 54°; C8-C9-C10-F11 90°	0.000
2	O1-N2-C3-C4 -110°; N2-C3-C4-Si5 -178°; N2-C3-C6-C7 -127°; C8-C9-C10-F11 -26°	0.000
3	O1-N2-C3-C4 -115°; N2-C3-C4-Si5 70°; N2-C3-C6-C7 -122°; C8-C9-C10-F11 -148°	0.066
4	O1-N2-C3-C4 -6°; N2-C3-C4-Si5 -72°; N2-C3-C6-C7 38°; C8-C9-C10-F11 108°	0.090
5	O1-N2-C3-C4 -98°; N2-C3-C4-Si5 -61°; N2-C3-C6-C7 35°; C8-C9-C10-F11 -156°	0.100

### C[Si](C)(C)CC(=S)CN

conformer	shape	relative energy (eV)
1	C1-Si2-C5-C6 -169°; Si2-C5-C6-S7 -85°; C5-C6-C8-N9 -157°; C6-C8-N9-H23 -37°	0.000
2	C1-Si2-C5-C6 -53°; Si2-C5-C6-S7 -86°; C5-C6-C8-N9 82°; C6-C8-N9-H23 -59°	0.059
3	C1-Si2-C5-C6 49°; Si2-C5-C6-S7 84°; C5-C6-C8-N9 -57°; C6-C8-N9-H23 -72°	0.061
4	C1-Si2-C5-C6 79°; Si2-C5-C6-S7 -76°; C5-C6-C8-N9 -36°; C6-C8-N9-H23 163°	0.070